Geometry (calculated, gas phase, Å, at the energy minimum):

20
C8H8O3S
C 2.0005 3.2956 -0.4316
C -0.8556 -2.4427 0.2556
O -2.9551 -1.4252 -0.4066
C -2.3141 -2.4034 -0.1425
H -3.7558 -3.5585 -0.4125
H 2.7038 3.0340 0.3584
S 0.4150 -0.4382 -1.2177
H 1.1367 3.7682 0.0349
C -0.1985 -1.1039 0.2360
H -0.3531 -3.1526 -0.4020
H 2.4679 3.9868 -1.1253
H -0.3493 -0.4876 2.3000
C 0.9140 0.9970 -0.4153
H -0.8054 -2.8686 1.2585
C 1.5785 2.0601 -1.1846
H 0.8407 1.7550 1.6094
O 1.7748 1.9337 -2.3782
C -0.0264 -0.2528 1.2966
O -2.8294 -3.6506 -0.1571
C 0.6106 0.9537 0.9239
SMILES: CC(=O)c1ccc(CC(=O)O)s1